Reaction enthalpies from bond strengths (computed, gas phase, 298.15 K, bond dissociation enthalpies in kJ/mol, machine-learned potential, ±2 kJ/mol)

CN(C=CF)CCCl + S (hydrogen sulfide) → SCCl + CN(C)C=CF: ΔH 30.5 kJ/mol
  broken: C-C in CN(C=CF)CCCl 330.9, S-H in S (hydrogen sulfide) 380.5
  formed: C-S in SCCl 297.5, C-H in CN(C)C=CF 383.4

C=C(C)COC(C)=S + [H][H] (hydrogen) → C=CC (propene) + COC(C)=S: ΔH -21.4 kJ/mol
  broken: C-C in C=C(C)COC(C)=S 409.6, H-H in [H][H] (hydrogen) 435.4
  formed: C-H in C=CC (propene) 450.4, C-H in COC(C)=S 416.0